Proton affinities of CCC(N[N+](=O)[O-])C(=O)O, computed (gas phase, 298.15 K, from a machine-learned potential, ±0.02 eV)

ion formed: atom | proton affinity (eV)
- CCC(N[N+](=O)[O-])C(O)=[OH+]: O | 8.327
- CCC([NH2+][N+](=O)[O-])C(=O)O: N | 8.234